Reaction thermochemistry (computed, gas phase, 298.15 K, ±0.5 kcal/mol)

reaction	type	heat of reaction (kcal/mol)
C#CCC1NC1N + ClCl → C#CCC1NC1(N)Cl + Cl	chlorination of a saturated carbon	-31.8
C#CCC1NC1N + C → C#CC + CC1NC1N	exchange of groups with methane	2.3